**Bond dissociation enthalpy by substituent, computed (isolated molecules, 298.15 K, machine-learned potential, ±0.5 kcal/mol)**

substituent: molecule; product; bond dissociation enthalpy (kcal/mol)
oxiranyl: CN(C)C(O)(O)CC1CO1; CN(C)C([O])(O)CC1CO1 + [H]; 105.9
acetoxy: CC(=O)OCC(O)(O)N(C)C; CC(=O)OCC([O])(O)N(C)C + [H]; 105.4
dimethylphosphino: CN(C)C(O)(O)CP(C)C; CN(C)C([O])(O)CP(C)C + [H]; 106.0
2-oxopropyl: CC(=O)CCC(O)(O)N(C)C; CC(=O)CCC([O])(O)N(C)C + [H]; 104.4
methoxycarbonyl: COC(=O)CC(O)(O)N(C)C; COC(=O)CC([O])(O)N(C)C + [H]; 105.5
hydroxy: CN(C)C(O)(O)CO; CN(C)C([O])(O)CO + [H]; 106.2
dihydroxyboryl: CN(C)C(O)(O)CB(O)O; CN(C)C([O])(O)CB(O)O + [H]; 103.1
chloro: CN(C)C(O)(O)CCl; CN(C)C([O])(O)CCl + [H]; 103.6
H: CN(C)C(C)(O)O; CN(C)C(C)([O])O + [H]; 106.1

allyl: C=CCCC(N)c1ccc(F)cc1; C=CC[CH]C(N)c1ccc(F)cc1 + [H]; 99.1
ethyl: CCCC(N)c1ccc(F)cc1; CC[CH]C(N)c1ccc(F)cc1 + [H]; 99.5
cyanomethyl: N#CCCC(N)c1ccc(F)cc1; N#CC[CH]C(N)c1ccc(F)cc1 + [H]; 100.8
cyclobutyl: NC(CC1CCC1)c1ccc(F)cc1; NC([CH]C1CCC1)c1ccc(F)cc1 + [H]; 98.5
H: CC(N)c1ccc(F)cc1; [CH2]C(N)c1ccc(F)cc1 + [H]; 102.3
trimethylsilyl: C[Si](C)(C)CC(N)c1ccc(F)cc1; C[Si](C)(C)[CH]C(N)c1ccc(F)cc1 + [H]; 97.9
formyl: NC(CC=O)c1ccc(F)cc1; NC([CH]C=O)c1ccc(F)cc1 + [H]; 93.8